Distorted molecules: calculated forces (eV/Å, ±0.009) and positions (Å); atoms in the order of the SMILES, hydrogens last

# CC(=O)N/C=C/C(=O)CN

Energy above the relaxed shape: 2.670 eV

20
forces, positions
C -2.061 2.694 5.018 -2.590 -0.983 -2.936
C -4.168 6.081 -0.395 -1.435 -1.050 -1.951
O 5.426 -5.606 -0.275 -0.601 -1.806 -2.051
N -4.401 -1.494 -3.975 -1.309 0.056 -1.037
C 6.720 -4.841 0.519 -0.367 0.140 -0.184
C 2.170 2.870 4.088 -0.177 1.013 0.727
C -3.193 4.834 2.344 1.035 1.071 1.686
O 0.412 -3.970 -3.306 1.014 2.067 2.543
C 0.389 -2.039 -1.025 2.106 0.070 1.699
N 1.281 -3.243 -8.011 3.126 0.224 2.717
H 1.160 -1.378 -0.772 -3.387 -0.247 -2.488
H -0.893 -2.030 -0.489 -3.028 -1.914 -2.951
H 1.222 0.802 -2.777 -2.389 -0.577 -3.841
H -0.247 0.328 0.081 -2.093 0.671 -0.984
H -2.780 1.955 -0.130 0.540 -0.697 -0.282
H -0.125 0.470 0.343 -0.890 1.802 0.860
H 0.111 0.202 1.338 2.501 0.022 0.632
H 0.250 0.891 0.101 1.642 -0.952 1.787
H -3.350 -0.184 7.695 2.789 0.200 3.534
H 2.076 3.659 -0.373 3.557 1.039 2.563

# CC(=O)O[C@H]1[C@H]2[C@@H]1[C@H]2S(C)(=O)=O

Energy above the relaxed shape: 0.400 eV

22
forces, positions
C 3.006 -1.900 -1.992 -1.337 2.188 -3.159
C 0.088 1.253 -0.097 -0.973 1.057 -2.230
O 0.003 -0.701 -0.123 -0.889 -0.099 -2.501
O 0.262 0.071 0.275 -0.723 1.566 -1.002
C -1.047 -0.487 -0.210 -0.438 0.604 -0.020
C 0.352 0.526 -0.164 0.973 0.199 0.134
C 0.222 0.129 0.248 0.292 1.145 1.127
C 0.797 0.181 -0.319 0.988 -0.069 1.593
S 1.565 -0.414 4.195 0.164 -1.447 2.288
C 1.393 -1.487 1.214 0.783 -2.809 1.401
O -0.855 0.031 -3.049 0.646 -1.526 3.702
O -1.556 0.129 -0.430 -1.225 -1.366 2.053
H -2.578 1.212 0.638 -2.229 2.590 -2.890
H -0.114 -0.035 0.457 -0.561 2.954 -3.193
H -0.459 0.309 0.684 -1.338 1.758 -4.184
H 0.028 -0.030 0.031 -1.247 -0.106 0.093
H -0.034 -0.089 0.150 1.794 0.411 -0.533
H 0.118 -0.033 -0.060 0.476 2.172 1.389
H -0.168 0.094 -0.002 1.947 0.055 2.092
H 0.214 0.933 -0.257 0.339 -3.742 1.828
H -0.850 0.126 -0.076 1.889 -2.869 1.542
H -0.387 0.181 -1.112 0.558 -2.728 0.374

# COC/C=C\OCOC(C)=O

Energy above the relaxed shape: 0.766 eV

23
forces, positions
C -0.017 -0.030 0.005 1.293 -1.978 -2.900
O -0.024 0.030 -0.001 0.869 -0.679 -2.557
C 0.033 -0.019 -0.012 -0.438 -0.698 -2.015
C -0.009 -0.004 0.004 -0.839 0.705 -1.718
C 0.057 0.111 -0.144 -1.375 1.102 -0.569
O 0.049 0.269 0.520 -1.658 0.215 0.438
C 1.010 -1.145 0.170 -1.717 0.790 1.704
O -7.014 7.403 -4.029 -0.342 1.141 2.177
C 4.553 -4.936 2.602 0.398 0.297 2.601
C 0.522 -0.251 0.220 1.746 0.879 2.889
O 0.175 -1.781 0.436 0.069 -0.845 2.764
H 0.008 0.009 -0.002 2.297 -1.896 -3.303
H 0.005 0.006 0.003 0.636 -2.421 -3.656
H 0.003 0.005 0.003 1.308 -2.633 -2.024
H -0.001 -0.016 0.011 -0.469 -1.304 -1.105
H -0.007 0.007 -0.001 -1.126 -1.148 -2.742
H 0.000 -0.009 0.025 -0.686 1.446 -2.490
H -0.010 0.005 0.001 -1.644 2.133 -0.371
H -0.069 0.053 -0.011 -2.076 0.020 2.377
H 0.618 0.283 0.157 -2.351 1.675 1.707
H 0.014 -0.007 0.020 1.644 1.729 3.560
H 0.017 -0.016 -0.002 2.184 1.240 1.961
H 0.089 0.034 0.023 2.379 0.119 3.331

# CC[C@H](O)/C=C\C(C)(C)C

Energy above the relaxed shape: 0.149 eV

28
forces, positions
C 0.014 0.004 0.007 -0.929 2.691 -0.990
C 0.002 0.004 0.001 0.513 2.753 -0.507
C 0.018 -0.017 0.011 0.978 1.452 0.122
O -0.011 0.000 -0.004 2.273 1.714 0.670
C -0.026 -0.028 0.001 1.071 0.346 -0.886
C 0.014 0.046 0.011 0.561 -0.890 -0.830
C -0.018 -0.090 -0.002 -0.278 -1.544 0.254
C 0.017 0.001 -0.047 -0.547 -2.989 -0.170
C -0.003 0.001 -0.002 -1.628 -0.838 0.419
C -0.689 -3.241 -1.176 0.470 -1.570 1.591
H -0.004 0.001 -0.003 -1.066 1.893 -1.719
H 0.001 -0.003 0.002 -1.222 3.630 -1.457
H -0.007 0.000 -0.002 -1.611 2.504 -0.160
H -0.002 0.000 -0.004 1.186 2.990 -1.333
H -0.004 0.001 0.000 0.633 3.541 0.237
H -0.001 -0.007 0.016 0.291 1.186 0.928
H 0.006 -0.003 0.001 2.657 0.872 0.923
H 0.010 0.005 -0.011 1.664 0.606 -1.759
H 0.001 -0.008 -0.009 0.780 -1.530 -1.680
H -0.006 0.006 0.004 0.388 -3.538 -0.295
H -0.009 -0.004 0.022 -1.146 -3.505 0.580
H -0.004 -0.003 -0.003 -1.087 -3.021 -1.117
H -0.005 0.004 0.001 -1.512 0.183 0.777
H 0.006 0.005 -0.008 -2.245 -1.381 1.138
H 0.006 -0.002 0.010 -2.162 -0.801 -0.531
H 0.002 -0.061 -0.033 -0.128 -2.089 2.342
H -0.002 -0.066 -0.022 1.418 -2.098 1.488
H 0.695 3.456 1.241 0.660 -0.648 1.934